Conformers, computed (gas phase, atoms numbered as in the SMILES, hydrogens last, ±0.1 kcal/mol)

CCN(CC#C[Si](C)(C)C)[C@H]1[C@H](CCO)CCCN[C@H]1P(C)C

conformer	shape	ΔE (kcal/mol)
1	C1-C2-N3-C4 -65°; C2-N3-C4-C5 -51°; C2-N3-C11-C12 90°; C11-C12-C13-C14 158°; C12-C13-C14-O15 71°	0.00
2	C1-C2-N3-C4 -83°; C2-N3-C4-C5 153°; C2-N3-C11-C12 -74°; C11-C12-C13-C14 154°; C12-C13-C14-O15 177°	3.32
3	C1-C2-N3-C4 -64°; C2-N3-C4-C5 81°; C2-N3-C11-C12 -49°; C11-C12-C13-C14 166°; C12-C13-C14-O15 -66°	3.64
4	C1-C2-N3-C4 80°; C2-N3-C4-C5 -175°; C2-N3-C11-C12 -49°; C11-C12-C13-C14 151°; C12-C13-C14-O15 180°	4.03
5	C1-C2-N3-C4 -153°; C2-N3-C4-C5 70°; C2-N3-C11-C12 -89°; C11-C12-C13-C14 149°; C12-C13-C14-O15 -63°	4.76

CCN(CC#C[Si](C)(C)C)[C@H]1[C@@H](CCO)CCCN[C@@H]1P(C)C

conformer	shape	ΔE (kcal/mol)
1	C1-C2-N3-C4 -57°; C2-N3-C4-C5 -50°; C2-N3-C11-C12 75°; C11-C12-C13-C14 -162°; C12-C13-C14-O15 178°	0.00
2	C1-C2-N3-C4 -57°; C2-N3-C4-C5 -49°; C2-N3-C11-C12 70°; C11-C12-C13-C14 -164°; C12-C13-C14-O15 -177°	1.54
3	C1-C2-N3-C4 70°; C2-N3-C4-C5 -170°; C2-N3-C11-C12 -55°; C11-C12-C13-C14 -138°; C12-C13-C14-O15 -176°	1.60
4	C1-C2-N3-C4 -58°; C2-N3-C4-C5 -47°; C2-N3-C11-C12 72°; C11-C12-C13-C14 -160°; C12-C13-C14-O15 -176°	3.28
5	C1-C2-N3-C4 46°; C2-N3-C4-C5 57°; C2-N3-C11-C12 -73°; C11-C12-C13-C14 -55°; C12-C13-C14-O15 -170°	3.88